# Bond dissociation enthalpy by substituent (calculated, isolated molecules, 298.15 K, from a machine-learned potential, ±0.5 kcal/mol)

{"substituent": "dimethylamino", "molecule": "CN(C)CS(=O)(=O)NC[N+](=O)[O-]", "product": "CN(C)C[S](=O)=O + [NH]C[N+](=O)[O-]", "bond_dissociation_enthalpy_kcal_per_mol": 67.5}
{"substituent": "methoxy", "molecule": "COCS(=O)(=O)NC[N+](=O)[O-]", "product": "COC[S](=O)=O + [NH]C[N+](=O)[O-]", "bond_dissociation_enthalpy_kcal_per_mol": 73.2}
{"substituent": "hydroxy", "molecule": "O=[N+]([O-])CNS(=O)(=O)CO", "product": "[NH]C[N+](=O)[O-] + O=[S](=O)CO", "bond_dissociation_enthalpy_kcal_per_mol": 73.6}
{"substituent": "cyclopropyl", "molecule": "O=[N+]([O-])CNS(=O)(=O)CC1CC1", "product": "[NH]C[N+](=O)[O-] + O=[S](=O)CC1CC1", "bond_dissociation_enthalpy_kcal_per_mol": 73.6}
{"substituent": "mercapto", "molecule": "O=[N+]([O-])CNS(=O)(=O)CS", "product": "[NH]C[N+](=O)[O-] + O=[S](=O)CS", "bond_dissociation_enthalpy_kcal_per_mol": 74.6}
{"substituent": "acetoxy", "molecule": "CC(=O)OCS(=O)(=O)NC[N+](=O)[O-]", "product": "CC(=O)OC[S](=O)=O + [NH]C[N+](=O)[O-]", "bond_dissociation_enthalpy_kcal_per_mol": 74.8}
{"substituent": "chloro", "molecule": "O=[N+]([O-])CNS(=O)(=O)CCl", "product": "[NH]C[N+](=O)[O-] + O=[S](=O)CCl", "bond_dissociation_enthalpy_kcal_per_mol": 75.1}
{"substituent": "bromo", "molecule": "O=[N+]([O-])CNS(=O)(=O)CBr", "product": "[NH]C[N+](=O)[O-] + O=[S](=O)CBr", "bond_dissociation_enthalpy_kcal_per_mol": 75.4}
{"substituent": "cyano", "molecule": "N#CCS(=O)(=O)NC[N+](=O)[O-]", "product": "N#CC[S](=O)=O + [NH]C[N+](=O)[O-]", "bond_dissociation_enthalpy_kcal_per_mol": 75.8}
{"substituent": "formyl", "molecule": "O=CCS(=O)(=O)NC[N+](=O)[O-]", "product": "O=CC[S](=O)=O + [NH]C[N+](=O)[O-]", "bond_dissociation_enthalpy_kcal_per_mol": 76.4}
{"substituent": "acetyl", "molecule": "CC(=O)CS(=O)(=O)NC[N+](=O)[O-]", "product": "CC(=O)C[S](=O)=O + [NH]C[N+](=O)[O-]", "bond_dissociation_enthalpy_kcal_per_mol": 76.5}
{"substituent": "nitro", "molecule": "O=[N+]([O-])CNS(=O)(=O)C[N+](=O)[O-]", "product": "[NH]C[N+](=O)[O-] + O=[N+]([O-])C[S](=O)=O", "bond_dissociation_enthalpy_kcal_per_mol": 76.6}

{"substituent": "2-thienyl", "molecule": "NC(Cc1cccs1)c1ccco1", "product": "NC([CH]c1cccs1)c1ccco1 + [H]", "bond_dissociation_enthalpy_kcal_per_mol": 87.2}
{"substituent": "4-methoxyphenyl", "molecule": "COc1ccc(CC(N)c2ccco2)cc1", "product": "COc1ccc([CH]C(N)c2ccco2)cc1 + [H]", "bond_dissociation_enthalpy_kcal_per_mol": 90.6}
{"substituent": "4-aminophenyl", "molecule": "Nc1ccc(CC(N)c2ccco2)cc1", "product": "Nc1ccc([CH]C(N)c2ccco2)cc1 + [H]", "bond_dissociation_enthalpy_kcal_per_mol": 90.7}
{"substituent": "4-methylphenyl", "molecule": "Cc1ccc(CC(N)c2ccco2)cc1", "product": "Cc1ccc([CH]C(N)c2ccco2)cc1 + [H]", "bond_dissociation_enthalpy_kcal_per_mol": 91.0}
{"substituent": "acetamido", "molecule": "CC(=O)NCC(N)c1ccco1", "product": "CC(=O)N[CH]C(N)c1ccco1 + [H]", "bond_dissociation_enthalpy_kcal_per_mol": 93.2}
{"substituent": "cyano", "molecule": "N#CCC(N)c1ccco1", "product": "N#C[CH]C(N)c1ccco1 + [H]", "bond_dissociation_enthalpy_kcal_per_mol": 94.9}
{"substituent": "cyclopropyl", "molecule": "NC(CC1CC1)c1ccco1", "product": "NC([CH]C1CC1)c1ccco1 + [H]", "bond_dissociation_enthalpy_kcal_per_mol": 98.2}
{"substituent": "allyl", "molecule": "C=CCCC(N)c1ccco1", "product": "C=CC[CH]C(N)c1ccco1 + [H]", "bond_dissociation_enthalpy_kcal_per_mol": 99.9}
{"substituent": "methylsulfonyl", "molecule": "CS(=O)(=O)CC(N)c1ccco1", "product": "CS(=O)(=O)[CH]C(N)c1ccco1 + [H]", "bond_dissociation_enthalpy_kcal_per_mol": 101.0}
{"substituent": "H", "molecule": "CC(N)c1ccco1", "product": "[CH2]C(N)c1ccco1 + [H]", "bond_dissociation_enthalpy_kcal_per_mol": 102.6}